Relaxed molecules: calculated positions (Å); atoms in the order of the SMILES, hydrogens last

# C#CCC(=O)/N=C\[Si](C)(C)C

24
C#CCC(=O)/N=C\[Si](C)(C)C
C 0.822 -0.288 -3.409
C 0.180 0.626 -2.956
C -0.608 1.721 -2.402
C -0.460 1.896 -0.897
O -1.386 2.236 -0.198
N 0.848 1.786 -0.427
C 1.179 0.884 0.416
Si 0.129 -0.527 1.154
C -0.563 0.091 2.769
C -1.223 -1.060 -0.011
C 1.333 -1.925 1.435
H 1.392 -1.085 -3.816
H -0.299 2.661 -2.863
H -1.667 1.583 -2.605
H 2.217 0.958 0.756
H 0.226 0.433 3.439
H -1.115 -0.701 3.278
H -1.242 0.925 2.589
H -0.840 -1.230 -1.017
H -2.023 -0.323 -0.064
H -1.651 -1.999 0.346
H 2.151 -1.622 2.090
H 1.766 -2.268 0.494
H 0.832 -2.774 1.901

# FC(F)CC(=S)S

11
FC(F)CC(=S)S
F 0.152 1.892 0.626
C -0.047 0.702 1.249
F -0.943 0.914 2.245
C -0.620 -0.297 0.270
C 0.378 -0.614 -0.821
S 1.779 -1.383 -0.522
S -0.142 -0.040 -2.373
H 0.897 0.382 1.686
H -1.546 0.120 -0.128
H -0.845 -1.210 0.815
H 0.935 -0.465 -3.046

# COc1ccc([C@H](O)/C=C/C(=O)S)cc1

27
COc1ccc([C@H](O)/C=C/C(=O)S)cc1
C 2.417 0.893 4.171
O 2.135 1.538 2.943
C 1.572 0.784 1.966
C 1.278 -0.570 2.086
C 0.705 -1.241 1.004
C 0.417 -0.584 -0.181
C -0.205 -1.312 -1.351
O 0.552 -1.151 -2.541
C -1.591 -0.817 -1.603
C -1.995 -0.241 -2.737
C -3.393 0.226 -2.868
O -4.239 0.135 -2.015
S -3.709 0.956 -4.469
C 0.712 0.781 -0.284
C 1.288 1.457 0.773
H 1.506 0.509 4.632
H 3.128 0.077 4.034
H 2.855 1.651 4.813
H 1.489 -1.110 2.995
H 0.484 -2.297 1.097
H -0.273 -2.376 -1.088
H 1.472 -1.312 -2.323
H -2.299 -0.932 -0.790
H -1.322 -0.110 -3.573
H -4.990 1.223 -4.191
H 0.486 1.306 -1.202
H 1.521 2.510 0.707